## Electron affinities of radicals (calculated, isolated molecules, 298.15 K, ±0.4 kcal/mol)

radical: anion | electron affinity (kcal/mol)
- [CH2]C(=O)OC(C)CC: [CH2-]C(=O)OC(C)CC | 40.3
- C=C([O])C[SiH3]: C=C([O-])C[SiH3] | 44.2
- [CH2]C(=O)OCN(C)C=C: C=CN(C)COC([CH2-])=O | 46.5
- O=NCC[S]: O=NCC[S-] | 55.8
- N#CC=N[NH]: N#CC=N[NH-] | 58.9